Proton affinities, calculated (gas phase, 298.15 K, ±0.02 eV)

**COc1ccc(C(=O)CC(C)=O)cc1**

ion formed	atom	proton affinity (eV)
COc1ccc(C(=[OH+])CC(C)=O)cc1	O	9.581
C[OH+]c1ccc(C(=O)CC(C)=O)cc1	O	7.960

**COc1ccc(C(=O)Cc2cccs2)cc1**

ion formed	atom	proton affinity (eV)
COc1ccc(C(=[OH+])Cc2cccs2)cc1	O	9.270
C[OH+]c1ccc(C(=O)Cc2cccs2)cc1	O	7.985

**COc1ccc(CC(=O)C(=O)O)cc1**

ion formed	atom	proton affinity (eV)
COc1ccc(CC(=[OH+])C(=O)O)cc1	O	8.505
COc1ccc(CC(=O)C(O)=[OH+])cc1	O	8.439
C[OH+]c1ccc(CC(=O)C(=O)O)cc1	O	8.040

**COc1ccc(CC(=O)C2CO2)cc1**

ion formed	atom	proton affinity (eV)
COc1ccc(CC(=[OH+])C2CO2)cc1	O	8.894
COc1ccc(CC(=O)C2C[OH+]2)cc1	O	8.581
C[OH+]c1ccc(CC(=O)C2CO2)cc1	O	8.196

**COc1ccc(CC(=O)CF)cc1**

ion formed	atom	proton affinity (eV)
COc1ccc(CC(=[OH+])CF)cc1	O	8.649
C[OH+]c1ccc(CC(=O)CF)cc1	O	8.162

**COc1ccc(CC(=O)Cl)cc1**

ion formed	atom	proton affinity (eV)
COc1ccc(CC(=[OH+])Cl)cc1	O	8.227
C[OH+]c1ccc(CC(=O)Cl)cc1	O	8.035

**COc1ccc(CC=O)cc1**

ion formed	atom	proton affinity (eV)
COc1ccc(CC=[OH+])cc1	O	8.602
C[OH+]c1ccc(CC=O)cc1	O	8.159

**CP(C)C(=O)CC=O**

ion formed	atom	proton affinity (eV)
C[PH+](C)C(=O)CC=O	P	9.540
CP(C)C(=[OH+])CC=O	O	9.025

**CP(C)C(=O)CCC(=O)O**

ion formed	atom	proton affinity (eV)
C[PH+](C)C(=O)CCC(=O)O	P	9.713
CP(C)C(=[OH+])CCC(=O)O	O	9.252

**CP(C)C(=O)C[Si](C)(C)C**

ion formed	atom	proton affinity (eV)
C[PH+](C)C(=O)C[Si](C)(C)C	P	9.680
CP(C)C(=[OH+])C[Si](C)(C)C	O	9.264

**CP(C)C(=O)Cc1ccc(Cl)cc1**

ion formed	atom	proton affinity (eV)
C[PH+](C)C(=O)Cc1ccc(Cl)cc1	P	9.572
CP(C)C(=[OH+])Cc1ccc(Cl)cc1	O	8.866

**CP(C)CC(=O)Cl**

ion formed	atom	proton affinity (eV)
C[PH+](C)CC(=O)Cl	P	9.499
CP(C)CC(=[OH+])Cl	O	8.161